# Conformers (computed, isolated molecules, atoms numbered as in the SMILES, hydrogens last, ±0.4 kJ/mol)

## O=S(=O)(Nc1cn[nH]n1)[C@H]1OCS[C@H]2NCCC[C@@H]12

| conformer | shape | ΔE (kJ/mol) |
| --- | --- | --- |
| 1 | O1-S2-N4-C5 177°; S2-N4-C5-C6 56°; O1-S2-C10-O11 -53°; S2 on C10 equatorial; N15 on C14 equatorial; C18 on C19 axial; S13 on C14 axial; C10 on C19 equatorial | 0.00 |
| 2 | O1-S2-N4-C5 -48°; S2-N4-C5-C6 46°; O1-S2-C10-O11 173° | 3.99 |
| 3 | O1-S2-N4-C5 178°; S2-N4-C5-C6 44°; O1-S2-C10-O11 -53° | 12.77 |
| 4 | O1-S2-N4-C5 50°; S2-N4-C5-C6 -51°; O1-S2-C10-O11 73°; S2 on C10 equatorial; N15 on C14 equatorial; C18 on C19 axial; S13 on C14 axial; C10 on C19 equatorial | 14.83 |
| 5 | O1-S2-N4-C5 28°; S2-N4-C5-C6 -115°; O1-S2-C10-O11 73°; S2 on C10 equatorial; N15 on C14 equatorial; C18 on C19 axial; S13 on C14 axial; C10 on C19 equatorial | 22.27 |

## C[S@](=O)[C@@H]1C=C1C#N

| conformer | shape | ΔE (kJ/mol) |
| --- | --- | --- |
| 1 | C1-S2-C4-C5 139° | 0.00 |
| 2 | C1-S2-C4-C5 -89° | 10.93 |

## CCN1CCC(OC)CC1

| conformer | shape | ΔE (kJ/mol) |
| --- | --- | --- |
| 1 | C1-C2-N3-C4 171°; C5-C6-O7-C8 72°; C2 on N3 equatorial; O7 on C6 equatorial | 0.00 |
| 2 | C1-C2-N3-C4 68°; C5-C6-O7-C8 72°; C2 on N3 equatorial; O7 on C6 equatorial | 0.01 |
| 3 | C1-C2-N3-C4 169°; C5-C6-O7-C8 -72°; C2 on N3 equatorial; O7 on C6 axial | 0.84 |
| 4 | C1-C2-N3-C4 -169°; C5-C6-O7-C8 169°; C2 on N3 equatorial; O7 on C6 axial | 0.87 |
| 5 | C1-C2-N3-C4 64°; C5-C6-O7-C8 -167°; C2 on N3 equatorial; O7 on C6 equatorial | 4.72 |

## N[C@](O)(CC(=O)O)C[C@H]1CO1

| conformer | shape | ΔE (kJ/mol) |
| --- | --- | --- |
| 1 | H12-N1-C2-O3 -84°; N1-C2-O3-H14 -34°; N1-C2-C4-C5 -67°; C2-C4-C5-O6 82°; C4-C5-O7-H17 7°; hydrogen bond N1-H···O6 2.27 Å; hydrogen bond O7-H···O11 1.80 Å | 0.00 |
| 2 | H12-N1-C2-O3 48°; N1-C2-O3-H14 81°; N1-C2-C4-C5 -62°; C2-C4-C5-O6 -142°; C4-C5-O7-H17 -4°; hydrogen bond O3-H···O11 1.98 Å; hydrogen bond O7-H···N1 1.80 Å | 0.84 |
| 3 | H12-N1-C2-O3 60°; N1-C2-O3-H14 79°; N1-C2-C4-C5 -50°; C2-C4-C5-O6 -74°; C4-C5-O7-H17 -178°; hydrogen bond O3-H···O11 2.01 Å | 4.74 |
| 4 | H12-N1-C2-O3 -59°; N1-C2-O3-H14 -153°; N1-C2-C4-C5 -178°; C2-C4-C5-O6 -73°; C4-C5-O7-H17 -10°; hydrogen bond O3-H···O6 2.06 Å; hydrogen bond O7-H···O11 1.84 Å | 8.49 |
| 5 | H12-N1-C2-O3 63°; N1-C2-O3-H14 77°; N1-C2-C4-C5 78°; C2-C4-C5-O6 120°; C4-C5-O7-H17 179°; hydrogen bond O3-H···O11 2.03 Å | 8.86 |

## C=C/C=C/C

| conformer | shape | ΔE (kJ/mol) |
| --- | --- | --- |
| 1 | C1-C2-C3-C4 -180° | 0.00 |
| 2 | C1-C2-C3-C4 -36° | 12.73 |

## C=C/C=C\C

| conformer | shape | ΔE (kJ/mol) |
| --- | --- | --- |
| 1 | C1-C2-C3-C4 -180° | 0.00 |
| 2 | C1-C2-C3-C4 -39° | 12.40 |